# Bond lengths and angles of O[C@H](COC(F)(F)F)[C@H](O)Cc1ccccc1, computed (isolated molecules, atoms numbered as in the SMILES, hydrogens last)

bond	length (Å)
O1-C2	1.409
C2-C3	1.514
C3-O4	1.446
O4-C5	1.340
C5-F6	1.321
C5-F7	1.334
C5-F8	1.338
C2-C9	1.534
C9-O10	1.423
C9-C11	1.523
C11-C12	1.503
C12:C13	1.394
C13:C14	1.392
C14:C15	1.390
C15:C16	1.391
C16:C17	1.390
C17:C12	1.396

angle	value (degrees)
O1-C2-C3	111.7
O1-C2-C9	110.3
C3-C2-C9	112.9
C2-C3-O4	108.5
C3-O4-C5	115.4
O4-C5-F6	108.2
O4-C5-F7	112.6
O4-C5-F8	112.3
F6-C5-F7	108.5
F6-C5-F8	108.3
F7-C5-F8	106.8
C2-C9-O10	109.9
C2-C9-C11	112.1
O10-C9-C11	106.1